## Tautomeric equilibria (calculated, isolated molecules, 298.15 K, ±0.5 kcal/mol)

tautomer A	tautomer B	ΔH (A to B) (kcal/mol)	ΔG (A to B) (kcal/mol)
CC(O)=CN=CCF	CC(=O)CN=CCF	-0.6	-1.3
C=C(O)CN=CCF	CC(=O)CN=CCF	-10.3	-10.9
C=C(O)CN=CCN(C)C	CC(=O)CN=CCN(C)C	-10.0	-10.7
CC(O)=CN=CCN(C)C	CC(=O)CN=CCN(C)C	-1.0	-1.6
CC(=O)NCC=NC=C(C)O	CC(=O)CN=CCNC(C)=O	-2.9	-3.4
C=C(O)NCC=NCC(C)=O	CC(=O)CN=CCNC(C)=O	-25.9	-27.5
C=C(O)CN=CCN=C(C)O	CC(=O)CN=CCNC(C)=O	-24.1	-25.9
CC(O)=CN=CCN=C(C)O	CC(=O)CN=CCNC(C)=O	-15.6	-16.8
C=C(O)CN=CCS	CC(=O)CN=CCS	-10.1	-10.9
CC(O)=CN=CCS	CC(=O)CN=CCS	-0.7	-1.6
C=C(O)CNC=C[N+](=O)[O-]	CC(=O)CN=CC[N+](=O)[O-]	-7.9	-9.0
CC(=O)CNC=C[N+](=O)[O-]	CC(=O)CN=CC[N+](=O)[O-]	5.7	5.5
CC(O)=CN=CC[N+](=O)[O-]	CC(=O)CN=CC[N+](=O)[O-]	-0.1	-1.0
C=C(O)CN=CC[N+](=O)[O-]	CC(=O)CN=CC[N+](=O)[O-]	-11.2	-11.7
C=C(O)NCC=NCBr	CC(=O)NCC=NCBr	-25.2	-26.1
CC(O)=NCC=NCBr	CC(=O)NCC=NCBr	-13.4	-14.7
C=C(O)NCC=NCC#N	CC(=O)NCC=NCC#N	-26.8	-27.6
CC(O)=NCC=NCC#N	CC(=O)NCC=NCC#N	-13.4	-14.8
C=C(O)NCC=NCC(C)C	CC(=O)NCC=NCC(C)C	-25.8	-26.6
CC(O)=NCC=NCC(C)C	CC(=O)NCC=NCC(C)C	-12.2	-13.7